Calculated conformers (isolated molecules, atoms numbered as in the SMILES, hydrogens last, machine-learned potential, ±0.1 kcal/mol):

CN(CC(N)=O)C(=O)CS(C)(=O)=O

| conformer | shape | energy above the lowest (kcal/mol) |
| --- | --- | --- |
| 1 | C1-N2-C3-C4 -73°; N2-C3-C4-N5 -16°; C3-C4-N5-H19 -4°; C1-N2-C7-O8 177°; N2-C7-C9-S10 97°; hydrogen bond N5-H···O12 2.07 Å | 0.00 |
| 2 | C1-N2-C3-C4 -64°; N2-C3-C4-N5 -43°; C3-C4-N5-H19 -173°; C1-N2-C7-O8 1°; N2-C7-C9-S10 -103°; hydrogen bond N5-H···O13 1.96 Å | 1.51 |
| 3 | C1-N2-C3-C4 83°; N2-C3-C4-N5 76°; C3-C4-N5-H19 -171°; C1-N2-C7-O8 -167°; N2-C7-C9-S10 -100°; hydrogen bond N5-H···O8 2.11 Å | 1.79 |
| 4 | C1-N2-C3-C4 92°; N2-C3-C4-N5 167°; C3-C4-N5-H19 -174°; C1-N2-C7-O8 -167°; N2-C7-C9-S10 -86° | 2.72 |

CN(CC(N)=O)C(=O)Cc1ccc([N+](=O)[O-])cc1

| conformer | shape | energy above the lowest (kcal/mol) |
| --- | --- | --- |
| 1 | C1-N2-C3-C4 84°; N2-C3-C4-N5 77°; C3-C4-N5-H24 -173°; C1-N2-C7-O8 -169°; N2-C7-C9-C10 -85°; hydrogen bond N5-H···O8 2.08 Å | 0.00 |
| 2 | C1-N2-C3-C4 88°; N2-C3-C4-N5 78°; C3-C4-N5-H24 -172°; C1-N2-C7-O8 -173°; N2-C7-C9-C10 68°; hydrogen bond N5-H···O8 2.09 Å | 0.24 |
| 3 | C1-N2-C3-C4 -82°; N2-C3-C4-N5 -79°; C3-C4-N5-H24 9°; C1-N2-C7-O8 168°; N2-C7-C9-C10 -175°; hydrogen bond N5-H···O8 2.09 Å | 1.18 |
| 4 | C1-N2-C3-C4 81°; N2-C3-C4-N5 79°; C3-C4-N5-H24 -173°; C1-N2-C7-O8 -168°; N2-C7-C9-C10 -179°; hydrogen bond N5-H···O8 2.09 Å | 1.25 |

CN(CC1CC1)C(=O)CBr

| conformer | shape | energy above the lowest (kcal/mol) |
| --- | --- | --- |
| 1 | C1-N2-C3-C4 69°; N2-C3-C4-C5 145°; C1-N2-C7-O8 -172°; N2-C7-C9-Br10 -77° | 0.00 |
| 2 | C1-N2-C3-C4 72°; N2-C3-C4-C5 148°; C1-N2-C7-O8 -172°; N2-C7-C9-Br10 76° | 0.23 |
| 3 | C1-N2-C3-C4 -77°; N2-C3-C4-C5 157°; C1-N2-C7-O8 170°; N2-C7-C9-Br10 78° | 0.27 |
| 4 | C1-N2-C3-C4 64°; N2-C3-C4-C5 -90°; C1-N2-C7-O8 2°; N2-C7-C9-Br10 77° | 0.30 |
| 5 | C1-N2-C3-C4 81°; N2-C3-C4-C5 -85°; C1-N2-C7-O8 -169°; N2-C7-C9-Br10 73° | 0.50 |